Conformers (computed, isolated molecules, atoms numbered as in the SMILES, hydrogens last, from a machine-learned potential, ±0.1 kcal/mol)

**C=C(C)/C=C\OCc1ccc(N)cc1**

conformer,shape,energy above the lowest (kcal/mol)
1,C1-C2-C4-C5 -176°; C4-C5-O6-C7 -176°; C5-O6-C7-C8 68°; O6-C7-C8-C9 39°; C10-C11-N12-H26 -157°,0.00
2,C1-C2-C4-C5 -178°; C4-C5-O6-C7 -174°; C5-O6-C7-C8 -64°; O6-C7-C8-C9 -49°; C10-C11-N12-H26 157°,0.03
3,C1-C2-C4-C5 -180°; C4-C5-O6-C7 -180°; C5-O6-C7-C8 -66°; O6-C7-C8-C9 138°; C10-C11-N12-H26 27°,0.04
4,C1-C2-C4-C5 -179°; C4-C5-O6-C7 -172°; C5-O6-C7-C8 179°; O6-C7-C8-C9 114°; C10-C11-N12-H26 26°,0.61
5,C1-C2-C4-C5 176°; C4-C5-O6-C7 173°; C5-O6-C7-C8 -122°; O6-C7-C8-C9 64°; C10-C11-N12-H26 -28°,1.49

**C=C(C)CO/C=C\C=O**

conformer,shape,energy above the lowest (kcal/mol)
1,C1-C2-C4-O5 125°; C2-C4-O5-C6 -69°; C4-O5-C6-C7 170°; C6-C7-C8-O9 -180°,0.00
2,C1-C2-C4-O5 -126°; C2-C4-O5-C6 68°; C4-O5-C6-C7 -176°; C6-C7-C8-O9 -180°,0.00
3,C1-C2-C4-O5 3°; C2-C4-O5-C6 79°; C4-O5-C6-C7 -175°; C6-C7-C8-O9 -180°,0.34
4,C1-C2-C4-O5 122°; C2-C4-O5-C6 166°; C4-O5-C6-C7 170°; C6-C7-C8-O9 179°,0.96
5,C1-C2-C4-O5 -2°; C2-C4-O5-C6 176°; C4-O5-C6-C7 175°; C6-C7-C8-O9 179°,1.25

19
C=C(C)CO/C=C\C=O conformer 1, 0.00 kcal/mol
C 2.122 -1.420 -0.610
C 0.903 -0.974 -0.919
C 0.635 -0.004 -2.027
C -0.293 -1.441 -0.144
O -1.042 -0.340 0.391
C -0.413 0.336 1.371
C -0.872 1.499 1.861
C -2.067 2.166 1.355
O -2.476 3.223 1.794
H 2.275 -2.114 0.205
H 2.992 -1.111 -1.172
H 0.158 0.897 -1.641
H 1.556 0.278 -2.532
H -0.048 -0.437 -2.760
H -1.000 -1.958 -0.790
H 0.002 -2.110 0.667
H 0.493 -0.121 1.754
H -0.332 1.973 2.666
H -2.594 1.658 0.533

19
C=C(C)CO/C=C\C=O conformer 2, 0.00 kcal/mol
C -0.019 1.536 -2.160
C -0.143 1.394 -0.839
C -1.427 1.616 -0.101
C 1.042 1.004 -0.006
O 0.776 -0.154 0.798
C 0.614 -1.294 0.101
C 0.278 -2.456 0.683
C 0.038 -2.591 2.116
O -0.259 -3.644 2.646
H 0.926 1.359 -2.657
H -0.854 1.844 -2.773
H -1.312 2.410 0.638
H -2.228 1.888 -0.784
H -1.719 0.716 0.441
H 1.917 0.823 -0.632
H 1.280 1.782 0.717
H 0.772 -1.221 -0.970
H 0.180 -3.339 0.070
H 0.139 -1.671 2.713

19
C=C(C)CO/C=C\C=O conformer 3, 0.34 kcal/mol
C 1.788 0.258 -0.132
C 1.095 0.501 0.980
C 1.730 0.687 2.325
C -0.401 0.626 0.988
O -1.009 0.396 -0.274
C -1.131 -0.901 -0.615
C -1.594 -1.298 -1.810
C -1.985 -0.372 -2.867
O -2.410 -0.735 -3.946
H 2.865 0.177 -0.101
H 1.301 0.142 -1.088
H 1.347 -0.042 3.042
H 2.810 0.574 2.265
H 1.510 1.678 2.726
H -0.690 1.637 1.275
H -0.828 -0.059 1.729
H -0.836 -1.616 0.146
H -1.685 -2.355 -2.007
H -1.875 0.700 -2.639

19
C=C(C)CO/C=C\C=O conformer 4, 0.96 kcal/mol
C -1.374 2.564 0.045
C -1.003 1.391 0.557
C -0.488 1.221 1.953
C -1.108 0.146 -0.264
O 0.194 -0.445 -0.356
C 0.216 -1.710 -0.811
C 1.353 -2.345 -1.136
C 2.667 -1.712 -1.072
O 3.699 -2.292 -1.347
H -1.334 3.471 0.633
H -1.728 2.645 -0.973
H -1.114 0.522 2.510
H 0.521 0.809 1.940
H -0.473 2.170 2.482
H -1.478 0.369 -1.266
H -1.783 -0.572 0.214
H -0.749 -2.204 -0.883
H 1.303 -3.373 -1.462
H 2.681 -0.656 -0.762

**C=C(C)CO/C=C/S(C)(=O)=O**

conformer,shape,energy above the lowest (kcal/mol)
1,C1-C2-C4-O5 -137°; C2-C4-O5-C6 74°; C4-O5-C6-C7 -1°; C6-C7-S8-C9 111°,0.00
2,C1-C2-C4-O5 125°; C2-C4-O5-C6 177°; C4-O5-C6-C7 1°; C6-C7-S8-C9 -110°,0.02
3,C1-C2-C4-O5 140°; C2-C4-O5-C6 -71°; C4-O5-C6-C7 0°; C6-C7-S8-C9 110°,0.18
4,C1-C2-C4-O5 1°; C2-C4-O5-C6 -179°; C4-O5-C6-C7 0°; C6-C7-S8-C9 110°,0.37
5,C1-C2-C4-O5 -6°; C2-C4-O5-C6 -81°; C4-O5-C6-C7 5°; C6-C7-S8-C9 -111°,0.44

**C=C(C)CO/C=C\S(C)(=O)=O**

conformer,shape,energy above the lowest (kcal/mol)
1,C1-C2-C4-O5 124°; C2-C4-O5-C6 -70°; C4-O5-C6-C7 158°; C6-C7-S8-C9 64°,0.00
2,C1-C2-C4-O5 -6°; C2-C4-O5-C6 -80°; C4-O5-C6-C7 162°; C6-C7-S8-C9 63°,0.57
3,C1-C2-C4-O5 -122°; C2-C4-O5-C6 -163°; C4-O5-C6-C7 168°; C6-C7-S8-C9 65°,1.48
4,C1-C2-C4-O5 -8°; C2-C4-O5-C6 164°; C4-O5-C6-C7 -177°; C6-C7-S8-C9 -66°,2.07

**C=C(C)CO/C=C/SC**

conformer,shape,energy above the lowest (kcal/mol)
1,C1-C2-C4-O5 -126°; C2-C4-O5-C6 -178°; C4-O5-C6-C7 -2°; C6-C7-S8-C9 -116°,0.00
2,C1-C2-C4-O5 0°; C2-C4-O5-C6 -179°; C4-O5-C6-C7 1°; C6-C7-S8-C9 117°,0.21
3,C1-C2-C4-O5 4°; C2-C4-O5-C6 82°; C4-O5-C6-C7 -7°; C6-C7-S8-C9 115°,0.47
4,C1-C2-C4-O5 -125°; C2-C4-O5-C6 67°; C4-O5-C6-C7 -169°; C6-C7-S8-C9 -119°,0.98
5,C1-C2-C4-O5 -128°; C2-C4-O5-C6 66°; C4-O5-C6-C7 178°; C6-C7-S8-C9 117°,1.11

**C=C(C)CO/C=C\SC**

conformer,shape,energy above the lowest (kcal/mol)
1,C1-C2-C4-O5 -129°; C2-C4-O5-C6 66°; C4-O5-C6-C7 -150°; C6-C7-S8-C9 162°,0.00
2,C1-C2-C4-O5 129°; C2-C4-O5-C6 -67°; C4-O5-C6-C7 155°; C6-C7-S8-C9 53°,0.37
3,C1-C2-C4-O5 129°; C2-C4-O5-C6 -68°; C4-O5-C6-C7 157°; C6-C7-S8-C9 53°,0.38
4,C1-C2-C4-O5 -5°; C2-C4-O5-C6 -79°; C4-O5-C6-C7 159°; C6-C7-S8-C9 53°,0.78